**Bond dissociation enthalpy by substituent, computed (isolated molecules, 298.15 K, ±1.8 kJ/mol)**

substituent: molecule; product; bond dissociation enthalpy (kJ/mol)
vinyl: C=CCC(O)CF; C=C[CH]C(O)CF + [H]; 367
methylthio: CSCC(O)CF; CS[CH]C(O)CF + [H]; 393
acetamido: CC(=O)NCC(O)CF; CC(=O)N[CH]C(O)CF + [H]; 397
cyclopropyl: OC(CF)CC1CC1; OC([CH]C1CC1)CF + [H]; 410
methyl: CCC(O)CF; C[CH]C(O)CF + [H]; 419
bromo: OC(CF)CBr; OC([CH]Br)CF + [H]; 420
isopropyl: CC(C)CC(O)CF; CC(C)[CH]C(O)CF + [H]; 422
aminomethyl: NCCC(O)CF; NC[CH]C(O)CF + [H]; 423

ethynyl: C#CCCCCC; C#C[CH2] + [CH2]CCC; 328
acetamido: CCCCCNC(C)=O; [CH2]CCC + [CH2]NC(C)=O; 347
acetyl: CCCCCC(C)=O; [CH2]CCC + [CH2]C(C)=O; 351
cyclopropyl: CCCCCC1CC1; [CH2]CCC + [CH2]C1CC1; 360
isopropyl: CCCCCC(C)C; [CH2]CCC + [CH2]C(C)C; 370
chloro: CCCCCCl; [CH2]CCC + [CH2]Cl; 371
ethyl: CCCCCCC; [CH2]CC + [CH2]CCC; 371
H: pentane, CCCCC; [CH3] + [CH2]CCC; 374